## Computed vibrations (isolated molecules, harmonic)

### CCCOC(=O)CC(C)(C)C, C9H18O2

Harmonic vibrations (cm^-1): 23, 47, 58, 94, 140, 170, 221, 227, 251, 270, 284, 293, 312, 323, 383, 395, 430, 445, 477, 635, 739, 769, 812, 900, 905, 922, 935, 950, 955, 958, 966, 1009, 1059, 1069, 1100, 1136, 1159, 1183, 1236, 1273, 1280, 1287, 1312, 1322, 1360, 1385, 1404, 1409, 1416, 1426, 1434, 1480, 1486, 1488, 1489, 1492, 1504, 1512, 1514, 1516, 1519, 1522, 1785, 3024, 3026, 3033, 3041, 3045, 3056, 3060, 3086, 3101, 3102, 3103, 3104, 3108, 3109, 3117, 3119, 3127, 3130
Zero-point energy: 7.089 eV
Entropy at 298.15 K (vibrations below 60 cm^-1 counted as 60): 477.5 J/(mol K)
Rotational constants (GHz): 1.839, 0.597, 0.519

### CC(C)[C@@]1([C@@H](C)C#N)S[C@@H]2CN(C(=O)OCCl)CC[C@@H]2[C@H]1B(O)O, C15H24BClN2O4S

Harmonic vibrations (cm^-1): 13, 30, 32, 55, 66, 79, 87, 101, 115, 123, 134, 150, 174, 182, 189, 208, 212, 238, 243, 253, 259, 269, 276, 292, 317, 328, 342, 364, 380, 406, 411, 427, 446, 452, 474, 529, 531, 539, 565, 578, 585, 613, 638, 666, 682, 731, 741, 777, 791, 804, 817, 837, 872, 892, 916, 937, 953, 961, 972, 985, 989, 1017, 1028, 1038, 1049, 1055, 1062, 1079, 1096, 1100, 1120, 1130, 1137, 1143, 1164, 1189, 1195, 1199, 1217, 1246, 1254, 1260, 1289, 1300, 1303, 1320, 1336, 1339, 1346, 1359, 1361, 1367, 1368, 1374, 1383, 1395, 1402, 1407, 1411, 1420, 1428, 1450, 1486, 1495, 1498, 1504, 1508, 1509, 1519, 1520, 1525, 1526, 1790, 2276, 3019, 3021, 3027, 3032, 3035, 3036, 3042, 3057, 3059, 3078, 3085, 3110, 3115, 3119, 3121, 3125, 3127, 3132, 3134, 3140, 3153, 3209, 3792, 3840
Zero-point energy: 10.782 eV
Entropy at 298.15 K (vibrations below 60 cm^-1 counted as 60): 698.6 J/(mol K)
Rotational constants (GHz): 0.430, 0.099, 0.095

### CC(C)[C@@]1([C@@H](C)C#N)S[C@H]2CN(C(=O)OCCl)CC[C@@H]2[C@@H]1B(O)O, C15H24BClN2O4S

Harmonic vibrations (cm^-1): 9, 26, 35, 38, 54, 73, 92, 96, 108, 132, 134, 152, 168, 176, 198, 212, 227, 237, 248, 255, 271, 279, 305, 307, 321, 326, 343, 375, 379, 391, 406, 428, 444, 467, 478, 495, 526, 569, 572, 581, 616, 620, 644, 664, 692, 737, 740, 766, 773, 793, 808, 844, 863, 884, 921, 938, 944, 970, 977, 983, 1001, 1009, 1021, 1032, 1044, 1055, 1061, 1089, 1093, 1104, 1124, 1136, 1144, 1147, 1166, 1183, 1190, 1210, 1221, 1233, 1260, 1265, 1288, 1300, 1306, 1316, 1325, 1334, 1341, 1351, 1369, 1373, 1376, 1382, 1397, 1404, 1406, 1409, 1415, 1428, 1436, 1471, 1490, 1492, 1495, 1497, 1502, 1509, 1510, 1512, 1517, 1523, 1789, 2283, 2992, 3025, 3031, 3034, 3037, 3037, 3038, 3042, 3054, 3057, 3071, 3089, 3106, 3113, 3117, 3128, 3134, 3136, 3153, 3153, 3174, 3210, 3816, 3836
Zero-point energy: 10.788 eV
Entropy at 298.15 K (vibrations below 60 cm^-1 counted as 60): 697.0 J/(mol K)
Rotational constants (GHz): 0.415, 0.104, 0.103

### CC(C)[C@@]1([C@@H](C)C#N)S[C@H]2CN(C(=O)OCCl)CC[C@@H]2[C@H]1B(O)O, C15H24BClN2O4S

Harmonic vibrations (cm^-1): 12, 33, 41, 54, 64, 72, 80, 99, 108, 120, 142, 166, 175, 178, 191, 218, 233, 240, 250, 254, 272, 283, 290, 322, 332, 339, 355, 363, 390, 411, 424, 435, 448, 461, 484, 495, 524, 537, 567, 574, 583, 613, 641, 649, 696, 729, 742, 775, 791, 809, 813, 838, 875, 896, 917, 938, 940, 961, 979, 985, 989, 1017, 1022, 1032, 1044, 1061, 1075, 1080, 1100, 1119, 1126, 1132, 1136, 1144, 1158, 1182, 1188, 1201, 1216, 1230, 1256, 1267, 1290, 1299, 1303, 1314, 1328, 1340, 1351, 1358, 1363, 1370, 1375, 1376, 1381, 1393, 1407, 1410, 1412, 1423, 1432, 1468, 1487, 1490, 1493, 1496, 1504, 1506, 1511, 1512, 1519, 1526, 1785, 2276, 3003, 3016, 3020, 3029, 3032, 3034, 3041, 3047, 3048, 3056, 3088, 3108, 3110, 3119, 3120, 3127, 3134, 3140, 3150, 3153, 3173, 3208, 3774, 3839
Zero-point energy: 10.789 eV
Entropy at 298.15 K (vibrations below 60 cm^-1 counted as 60): 695.7 J/(mol K)
Rotational constants (GHz): 0.427, 0.100, 0.095

### C#C[C@@H](C)N, C4H7N

Harmonic vibrations (cm^-1): 174, 208, 248, 282, 390, 536, 558, 646, 655, 799, 914, 951, 1023, 1104, 1162, 1266, 1354, 1397, 1415, 1498, 1503, 1664, 2162, 3046, 3059, 3127, 3145, 3462, 3491, 3576
Zero-point energy: 2.778 eV
Entropy at 298.15 K (vibrations below 60 cm^-1 counted as 60): 316.3 J/(mol K)
Rotational constants (GHz): 8.434, 3.865, 2.898

### O=C(O)C/C=C/C=C/OC(F)(F)F, C7H7F3O3

Harmonic vibrations (cm^-1): 10, 31, 41, 48, 79, 127, 137, 210, 248, 270, 356, 372, 434, 450, 492, 522, 561, 625, 631, 648, 663, 704, 788, 843, 894, 910, 932, 955, 999, 1101, 1144, 1167, 1178, 1208, 1218, 1248, 1281, 1303, 1326, 1334, 1348, 1374, 1423, 1458, 1690, 1734, 1822, 3034, 3103, 3144, 3174, 3186, 3213, 3773
Zero-point energy: 3.779 eV
Entropy at 298.15 K (vibrations below 60 cm^-1 counted as 60): 485.9 J/(mol K)
Rotational constants (GHz): 2.972, 0.188, 0.186